Computed bond strengths (gas phase, 298.15 K, some bonds left out, ±2 kJ/mol):

O=P(O)(O)C1CCCC(Br)C1:

bond: radicals formed; bond dissociation enthalpy (kJ/mol)
O-P: O=[P](O)C1CCCC(Br)C1 + hydroxyl radical ([OH]); 506.4
C-P: O=[P](O)O + BrC1C[CH]CCC1; 379.5
C-Br: O=P(O)(O)C1C[CH]CCC1 + bromine atom ([Br]); 302.0
O-H: [O]P(=O)(O)C1CCCC(Br)C1 + hydrogen atom ([H]); 480.6
C-H: O=P(O)(O)[C]1CCCC(Br)C1 + hydrogen atom ([H]); 404.4
C-H: O=P(O)(O)C1C[CH]CC(Br)C1 + hydrogen atom ([H]); 417.0
C-H: O=P(O)(O)C1CCC[C](Br)C1 + hydrogen atom ([H]); 410.6

N#CCC(Cl)CC1CC1:

C-C: [C]#N + [CH2]C(Cl)CC1CC1; 501.1
C-C: [CH2]C#N + Cl[CH]CC1CC1; 340.3
C-Cl: N#CC[CH]CC1CC1 + chlorine atom ([Cl]); 356.1
C-C: N#CC[CH]Cl + [CH2]C1CC1; 367.4
C-C: [CH2]C(Cl)CC#N + [CH]1CC1; 417.5
C-H: N#C[CH]C(Cl)CC1CC1 + hydrogen atom ([H]); 393.8
C-H: N#CC[C](Cl)CC1CC1 + hydrogen atom ([H]); 406.1
C-H: N#CCC(Cl)[CH]C1CC1 + hydrogen atom ([H]); 405.1
C-H: N#CCC(Cl)C[C]1CC1 + hydrogen atom ([H]); 447.3
C-H: N#CCC(Cl)CC1[CH]C1 + hydrogen atom ([H]); 455.8

O=c1ccoc(C(F)F)c1:

C-C: O=c1c[c]occ1 + F[CH]F; 434.7
C-F: O=c1ccoc([CH]F)c1 + fluorine atom ([F]); 445.1
C-H: O=c1[c]coc(C(F)F)c1 + hydrogen atom ([H]); 488.6
C-H: O=c1c[c]oc(C(F)F)c1 + hydrogen atom ([H]); 474.7
C-H: O=c1ccoc([C](F)F)c1 + hydrogen atom ([H]); 396.4
C-H: O=c1[c]c(C(F)F)occ1 + hydrogen atom ([H]); 489.2

CC(C)c1cnc(O)nc1:

C-C: methyl radical ([CH3]) + C[CH]c1cnc(O)nc1; 323.7
C-C: isopropyl radical (C[CH]C) + Oc1nc[c]cn1; 434.9
C-O: CC(C)c1cn[c]nc1 + hydroxyl radical ([OH]); 492.3
C-H: [CH2]C(C)c1cnc(O)nc1 + hydrogen atom ([H]); 425.3
C-H: C[C](C)c1cnc(O)nc1 + hydrogen atom ([H]); 365.7
C-H: CC(C)c1[c]nc(O)nc1 + hydrogen atom ([H]); 442.7
O-H: CC(C)c1cnc([O])nc1 + hydrogen atom ([H]); 423.5

O=C(O)c1ccc(Cl)cc1F:

C-O: O=[C]c1ccc(Cl)cc1F + hydroxyl radical ([OH]); 453.6
C-C: O=[C]O + Fc1[c]ccc(Cl)c1; 443.0
C-Cl: O=C(O)c1cc[c]cc1F + chlorine atom ([Cl]); 403.8
C-F: O=C(O)c1[c]cc(Cl)cc1 + fluorine atom ([F]); 515.8
O-H: [O]C(=O)c1ccc(Cl)cc1F + hydrogen atom ([H]); 458.3
C-H: O=C(O)c1[c]cc(Cl)cc1F + hydrogen atom ([H]); 480.2
C-H: O=C(O)c1c[c]c(Cl)cc1F + hydrogen atom ([H]); 484.4
C-H: O=C(O)c1ccc(Cl)[c]c1F + hydrogen atom ([H]); 491.0

O=[N+]([O-])c1nc[nH]n1:

C-H: O=[N+]([O-])c1n[c][nH]n1 + hydrogen atom ([H]); 500.0
N-H: O=[N+]([O-])C1=N[N]C=N1 + hydrogen atom ([H]); 470.4
C-N: O=[N+][O-] + [c]1nc[nH]n1; 295.7